Calculated electron affinities of radicals (gas phase, 298.15 K, from a machine-learned potential, ±3 kJ/mol):

{"radical": "CC(C)(C)c1ccc2ccc([NH])nc2c1", "anion": "CC(C)(C)c1ccc2ccc([NH-])nc2c1", "electron_affinity_kj_per_mol": 223}